Isomers, calculated (isolated molecules, 298.15 K, machine-learned potential, ±0.011 eV)

C8H17Cl2N3S:

isomer: relative enthalpy (eV)
CC1(C)CSC[C@H](Cl)[C@@H](NN)N1CCl: 0.000
CC1(C)CSC[C@H](Cl)[C@H](NN)N1CCl: 0.034

C10H10F2N2O2:

O/N=C\COC(F)(F)c1ccnc2c1CC2: 0.000
O/N=C/COC(F)(F)c1ccnc2c1CC2: 0.005

C9H16F3NO3Si:

CN[C@]1([Si](C)(C)C)[C@H](OC(F)(F)F)[C@]1(O)C=O: 0.000
CN[C@]1([Si](C)(C)C)[C@H](OC(F)(F)F)[C@@]1(O)C=O: 0.043
CN[C@]1([Si](C)(C)C)[C@@H](OC(F)(F)F)[C@]1(O)C=O: 0.047
CN[C@]1([Si](C)(C)C)[C@@H](OC(F)(F)F)[C@@]1(O)C=O: 0.083

C13H22:

CC(C)(C)[C@H]1C=CCC[C@@H]1C1CC1: 0.000
CC(C)(C)[C@H]1C=CCC[C@H]1C1CC1: 0.077